Electron affinities of radicals (calculated, isolated molecules, 298.15 K, machine-learned potential, ±0.02 eV):

radical: anion | electron affinity (eV)
- [CH2]C(=O)Nc1cccc(Br)c1: [CH2-]C(=O)Nc1cccc(Br)c1 | 2.139
- CC(=O)[N]c1cccc(Br)c1: CC(=O)[N-]c1cccc(Br)c1 | 2.956